**Bond strengths, calculated (isolated molecules, 298.15 K, ±3 kJ/mol)**

**O=C(Nc1cc2ncccc2cn1)C1CCCc2ncncc2C1**

| bond | radicals formed | bond dissociation enthalpy (kJ/mol) |
| --- | --- | --- |
| C-N | O=[C]C1CCCc2ncncc2C1 + [NH]c1cc2ncccc2cn1 | 360 |
| C-N | [NH]C(=O)C1CCCc2ncncc2C1 + [c]1cc2ncccc2cn1 | 470 |
| C-C | O=[C]Nc1cc2ncccc2cn1 + [CH]1CCCc2ncncc2C1 | 362 |
| N-H | O=C([N]c1cc2ncccc2cn1)C1CCCc2ncncc2C1 + hydrogen atom, [H] | 427 |
| C-H | O=C(Nc1[c]c2ncccc2cn1)C1CCCc2ncncc2C1 + hydrogen atom, [H] | 487 |
| C-H | O=C(Nc1cc2n[c]ccc2cn1)C1CCCc2ncncc2C1 + hydrogen atom, [H] | 444 |
| C-H | O=C(Nc1cc2nc[c]cc2cn1)C1CCCc2ncncc2C1 + hydrogen atom, [H] | 476 |
| C-H | O=C(Nc1cc2ncc[c]c2cn1)C1CCCc2ncncc2C1 + hydrogen atom, [H] | 471 |
| C-H | O=C(Nc1cc2ncccc2[c]n1)C1CCCc2ncncc2C1 + hydrogen atom, [H] | 447 |
| C-H | O=C(Nc1cc2ncccc2cn1)[C]1CCCc2ncncc2C1 + hydrogen atom, [H] | 382 |
| C-H | O=C(Nc1cc2ncccc2cn1)C1[CH]CCc2ncncc2C1 + hydrogen atom, [H] | 415 |
| C-H | O=C(Nc1cc2ncccc2cn1)C1C[CH]Cc2ncncc2C1 + hydrogen atom, [H] | 411 |
| C-H | O=C(Nc1cc2ncccc2cn1)C1CC[CH]c2ncncc2C1 + hydrogen atom, [H] | 384 |
| C-H | O=C(Nc1cc2ncccc2cn1)C1CCCc2n[c]ncc2C1 + hydrogen atom, [H] | 455 |
| C-H | O=C(Nc1cc2ncccc2cn1)C1CCCc2ncn[c]c2C1 + hydrogen atom, [H] | 447 |
| C-H | O=C(Nc1cc2ncccc2cn1)C1[CH]c2cncnc2CCC1 + hydrogen atom, [H] | 382 |

**NC1COC1=O**

| bond | radicals formed | bond dissociation enthalpy (kJ/mol) |
| --- | --- | --- |
| C-N | amino radical, [NH2] + O=C1[CH]CO1 | 360 |
| N-H | [NH]C1COC1=O + hydrogen atom, [H] | 420 |
| C-H | N[C]1COC1=O + hydrogen atom, [H] | 364 |
| C-H | NC1[CH]OC1=O + hydrogen atom, [H] | 423 |